**Calculated bond dissociation enthalpies (isolated molecules, 298.15 K, ±0.02 eV)**

NCc1cnsc1:

bond	radicals formed	bond dissociation enthalpy (eV)
C-N	amino radical ([NH2]) + [CH2]c1cnsc1	3.216
C-H	N[CH]c1cnsc1 + hydrogen atom ([H])	3.512
C-C	[CH2]N + [c]1cnsc1	4.281
N-H	[NH]Cc1cnsc1 + hydrogen atom ([H])	4.363
C-H	NCc1[c]nsc1 + hydrogen atom ([H])	4.774
C-H	NCc1[c]snc1 + hydrogen atom ([H])	5.070

NCc1n[nH]c(O)n1:

bond	radicals formed	bond dissociation enthalpy (eV)
C-N	amino radical ([NH2]) + [CH2]c1n[nH]c(O)n1	3.251
C-H	N[CH]c1n[nH]c(O)n1 + hydrogen atom ([H])	3.488
O-H	NCc1n[nH]c([O])n1 + hydrogen atom ([H])	3.654
N-H	NCC1=N[N]C(O)=N1 + hydrogen atom ([H])	4.218
N-H	[NH]Cc1n[nH]c(O)n1 + hydrogen atom ([H])	4.331
C-C	[CH2]N + Oc1n[c]n[nH]1	4.479
C-O	NCc1n[c][nH]n1 + hydroxyl radical ([OH])	5.181

NCc1nc(Cl)no1:

bond	radicals formed	bond dissociation enthalpy (eV)
C-N	amino radical ([NH2]) + [CH2]c1nc(Cl)no1	3.307
C-H	N[CH]c1nc(Cl)no1 + hydrogen atom ([H])	3.394
C-Cl	NCc1n[c]no1 + chlorine atom ([Cl])	4.296
N-H	[NH]Cc1nc(Cl)no1 + hydrogen atom ([H])	4.416
C-C	[CH2]N + Clc1n[c]on1	4.628

NCc1nccnc1O:

bond	radicals formed	bond dissociation enthalpy (eV)
C-N	amino radical ([NH2]) + [CH2]c1nccnc1O	3.234
C-H	N[CH]c1nccnc1O + hydrogen atom ([H])	3.266
C-C	[CH2]N + Oc1[c]nccn1	4.099
O-H	NCc1nccnc1[O] + hydrogen atom ([H])	4.156
N-H	[NH]Cc1nccnc1O + hydrogen atom ([H])	4.387
C-H	NCc1nc[c]nc1O + hydrogen atom ([H])	4.668
C-H	NCc1n[c]cnc1O + hydrogen atom ([H])	4.748
C-O	NCc1[c]nccn1 + hydroxyl radical ([OH])	5.003

NCc1nccnn1:

bond	radicals formed	bond dissociation enthalpy (eV)
C-H	N[CH]c1nccnn1 + hydrogen atom ([H])	3.277
C-N	amino radical ([NH2]) + [CH2]c1nccnn1	3.298
C-C	[CH2]N + [c]1nccnn1	4.174
N-H	[NH]Cc1nccnn1 + hydrogen atom ([H])	4.357
C-H	NCc1n[c]cnn1 + hydrogen atom ([H])	4.548
C-H	NCc1nc[c]nn1 + hydrogen atom ([H])	4.735

NCc1ncnn1CN:

bond	radicals formed	bond dissociation enthalpy (eV)
C-N	amino radical ([NH2]) + [CH2]c1ncnn1CN	3.283
C-H	N[CH]c1ncnn1CN + hydrogen atom ([H])	3.571
C-N	[CH2]n1ncnc1CN + amino radical ([NH2])	3.636
C-N	NCC1=NC=N[N]1 + [CH2]N	3.900
C-H	N[CH]n1ncnc1CN + hydrogen atom ([H])	3.917
N-H	[NH]Cc1ncnn1CN + hydrogen atom ([H])	4.392
N-H	[NH]Cn1ncnc1CN + hydrogen atom ([H])	4.442
C-C	[CH2]N + NCn1[c]ncn1	4.502
C-H	NCc1n[c]nn1CN + hydrogen atom ([H])	5.064